# Ladder of single atoms of Be and O, Be9O8, calculated

Start (Å):
Be (0.05, 0.03, -0.06); O (-0.05, 1.55, -0.09); Be (0.09, 3.27, 0.12); O (0.11, 4.79, -0.00); O (-0.00, 6.38, -0.01); O (0.00, 8.12, -0.03); O (0.01, 9.52, 0.08); Be (3.33, 0.00, -0.05); O (3.45, 1.72, -0.10); Be (3.35, 3.12, -0.09); Be (3.34, 4.77, -0.01); Be (3.25, 6.30, -0.03); Be (3.22, 7.91, -0.05); O (3.34, 9.52, 0.05); O (1.63, 1.81, 0.04); Be (1.75, 5.02, -0.04); Be (1.66, 8.15, -0.02)

Relaxed: Be9O8
Energy released: 494 kcal/mol, ±2%

Relaxed positions (Å):
Be (1.15, 0.76, 0.09); O (-0.20, 1.59, 0.01); Be (0.43, 3.02, 0.32); O (1.05, 4.07, -0.72); O (0.47, 4.57, 0.66); O (-0.96, 10.48, -0.24); O (0.12, 11.31, -0.40); Be (3.02, 0.30, -0.58); O (4.36, 0.76, -0.73); Be (4.60, 2.11, -0.38); Be (4.20, 4.08, 0.15); Be (3.63, 6.08, 0.32); Be (2.19, 7.58, 0.07); O (1.32, 8.67, -0.07); O (0.79, 1.78, 1.23); Be (1.91, 5.03, 0.17); Be (0.45, 9.78, -0.20)

Heated to 2200 K, 1.5 ps at each temperature: Be7O5 and Be2O3